Reaction enthalpies from bond strengths, computed (isolated molecules, 298.15 K, bond dissociation enthalpies in kJ/mol, from a machine-learned potential, ±1.9 kJ/mol):

ClC1CCCS1 + O -> OC1CCCS1 + Cl; broken C-Cl in ClC1CCCS1 319.3, O-H in O 496.4; formed C-O in OC1CCCS1 373.9, Cl-H in Cl 431.1; ΔH 815.7 - 805.0 = 10.7 kJ/mol

ClCOC1CCCC1 + CCl -> COC1CCCC1 + ClCCl; broken O-C in ClCOC1CCCC1 358.2, C-Cl in CCl 349.7; formed O-C in COC1CCCC1 342.3, C-Cl in ClCCl 329.8; ΔH 707.9 - 672.1 = 35.8 kJ/mol

ClCc1nnco1 + C -> CCCl + c1nnco1; broken C-C in ClCc1nnco1 459.4, C-H in C 438.0; formed C-C in CCCl 373.0, C-H in c1nnco1 507.6; ΔH 897.4 - 880.6 = 16.8 kJ/mol

Clc1cc[nH]c1 + ClCl -> Cl + Clc1cc[nH]c1Cl; broken H-C in Clc1cc[nH]c1 508.7, Cl-Cl in ClCl 242.0; formed H-Cl in Cl 431.1, C-Cl in Clc1cc[nH]c1Cl 429.3; ΔH 750.7 - 860.4 = -109.7 kJ/mol

Clc1ccsn1 + N -> NCl + c1cnsc1; broken Cl-C in Clc1ccsn1 395.0, N-H in N 448.6; formed Cl-N in NCl 256.4, C-H in c1cnsc1 464.3; ΔH 843.6 - 720.7 = 122.9 kJ/mol